Computed reaction enthalpies from bond strengths (isolated molecules, 298.15 K, bond dissociation enthalpies in kcal/mol, ±0.4 kcal/mol)

O=C(CO)CBr + Cl (hydrogen chloride) -> O=C(CBr)C(O)Cl + [H][H] (hydrogen): ΔH 12.5 kcal/mol
  broken: C-H in O=C(CO)CBr 79.6, Cl-H in Cl (hydrogen chloride) 103.0
  formed: C-Cl in O=C(CBr)C(O)Cl 66.0, H-H in [H][H] (hydrogen) 104.1

O=C(CO)CCO + [H][H] (hydrogen) -> CCO (ethanol) + O=CCO: ΔH -0.7 kcal/mol
  broken: C-C in O=C(CO)CCO 88.6, H-H in [H][H] (hydrogen) 104.1
  formed: C-H in CCO (ethanol) 101.9, C-H in O=CCO 91.5

O=C(CO)CF + S (hydrogen sulfide) -> O=C(S)CF + CO (methanol): ΔH 3.1 kcal/mol
  broken: C-C in O=C(CO)CF 83.4, S-H in S (hydrogen sulfide) 90.9
  formed: C-S in O=C(S)CF 75.2, C-H in CO (methanol) 96.0

O=C(CO)CO + F (hydrogen fluoride) -> O=C(F)CO + CO (methanol): ΔH 2.6 kcal/mol
  broken: C-C in O=C(CO)CO 83.8, F-H in F (hydrogen fluoride) 136.3
  formed: C-F in O=C(F)CO 121.5, C-H in CO (methanol) 96.0